# Vibrations (computed, isolated molecules, harmonic)

## N/C=C\C(=O)CCO, C5H9NO2

Harmonic vibrations (cm^-1): 42, 97, 151, 204, 248, 306, 321, 388, 433, 523, 571, 608, 711, 752, 761, 883, 896, 978, 1014, 1067, 1080, 1106, 1150, 1180, 1216, 1258, 1326, 1386, 1398, 1438, 1453, 1495, 1512, 1556, 1649, 1699, 3020, 3035, 3080, 3102, 3183, 3222, 3518, 3739, 3781
Zero-point energy: 89.4 kcal/mol
Entropy at 298.15 K (vibrations below 60 cm^-1 counted as 60): 380.6 J/(mol K)
Rotational constants (GHz): 5.306, 1.083, 0.935

## N/C=C/C(=O)COc1ccccc1, C10H11NO2

Harmonic vibrations (cm^-1): 31, 39, 63, 115, 145, 207, 216, 263, 276, 296, 370, 420, 438, 511, 522, 537, 569, 589, 623, 658, 705, 766, 801, 825, 837, 903, 917, 979, 996, 1010, 1014, 1034, 1046, 1072, 1097, 1109, 1162, 1170, 1198, 1257, 1291, 1310, 1324, 1334, 1362, 1377, 1406, 1483, 1493, 1534, 1636, 1639, 1652, 1675, 1736, 3058, 3116, 3183, 3187, 3190, 3200, 3203, 3210, 3215, 3618, 3745
Zero-point energy: 121.5 kcal/mol
Entropy at 298.15 K (vibrations below 60 cm^-1 counted as 60): 459.0 J/(mol K)
Rotational constants (GHz): 1.219, 0.486, 0.431

## N/C=C/C(=O)Cc1ccc(N)cc1, C10H12N2O

Harmonic vibrations (cm^-1): 19, 28, 47, 112, 139, 193, 215, 268, 278, 322, 335, 380, 399, 416, 435, 480, 514, 520, 597, 640, 653, 689, 735, 802, 824, 830, 838, 866, 914, 943, 952, 974, 1017, 1035, 1072, 1090, 1126, 1144, 1199, 1210, 1228, 1301, 1302, 1306, 1326, 1340, 1358, 1396, 1468, 1474, 1559, 1633, 1643, 1657, 1674, 1680, 1738, 3044, 3108, 3164, 3166, 3176, 3180, 3183, 3187, 3564, 3610, 3666, 3734
Zero-point energy: 128.8 kcal/mol
Entropy at 298.15 K (vibrations below 60 cm^-1 counted as 60): 469.2 J/(mol K)
Rotational constants (GHz): 1.378, 0.402, 0.362

## N/C=C\C(=O)Cc1ccc(N)cc1, C10H12N2O

Harmonic vibrations (cm^-1): 20, 29, 42, 108, 160, 210, 226, 268, 289, 315, 382, 397, 400, 416, 464, 492, 523, 634, 649, 662, 712, 745, 756, 764, 810, 830, 851, 868, 897, 951, 953, 974, 1010, 1035, 1083, 1098, 1136, 1145, 1176, 1199, 1227, 1256, 1301, 1305, 1323, 1342, 1358, 1471, 1479, 1488, 1555, 1558, 1633, 1653, 1657, 1675, 1702, 3054, 3115, 3164, 3168, 3181, 3181, 3185, 3218, 3507, 3564, 3666, 3741
Zero-point energy: 129.2 kcal/mol
Entropy at 298.15 K (vibrations below 60 cm^-1 counted as 60): 462.8 J/(mol K)
Rotational constants (GHz): 1.747, 0.375, 0.371

## NCC(=O)/C=C/Br, C4H6BrNO

Harmonic vibrations (cm^-1): 54, 97, 114, 154, 195, 238, 276, 410, 533, 668, 760, 799, 892, 919, 952, 971, 1074, 1169, 1172, 1232, 1314, 1384, 1394, 1462, 1633, 1680, 1759, 3029, 3068, 3189, 3220, 3509, 3584
Zero-point energy: 61.3 kcal/mol
Entropy at 298.15 K (vibrations below 60 cm^-1 counted as 60): 389.1 J/(mol K)
Rotational constants (GHz): 8.731, 0.519, 0.493

## NCC(=O)/C=C\Br, C4H6BrNO

Harmonic vibrations (cm^-1): 38, 96, 130, 190, 217, 317, 334, 533, 548, 614, 726, 742, 800, 924, 939, 971, 1127, 1173, 1176, 1259, 1347, 1393, 1396, 1456, 1636, 1679, 1728, 3050, 3091, 3164, 3218, 3508, 3582
Zero-point energy: 61.6 kcal/mol
Entropy at 298.15 K (vibrations below 60 cm^-1 counted as 60): 381.6 J/(mol K)
Rotational constants (GHz): 3.377, 0.897, 0.714